Geometry, calculated (gas phase, Å, at the energy minimum)

14
C5H4N2O2S
C -0.9870 1.1445 -0.3293
N 0.6868 -1.2451 2.2733
O 0.8146 -0.3928 -2.2413
H -0.7422 1.1133 -1.3809
H 2.2407 -2.3198 -0.4503
H -2.1439 2.0440 1.2036
C 0.6719 -0.7479 0.1029
S -0.4382 0.0004 2.1776
C 1.1824 -0.9985 -1.2722
N 1.1698 -1.5138 1.1156
C -1.8898 2.0052 0.1521
C -0.2668 0.1856 0.4962
O 2.1001 -1.9690 -1.3430
H -2.3984 2.6942 -0.5042

Structure: C=Cc1snnc1C(=O)O

43
C12H22N4O2P2S
C 0.4472 -2.6542 -1.7200
C -0.0245 1.2344 5.2274
H -3.0947 -1.5150 2.3377
H -1.5455 1.8167 -4.7403
H 1.3453 -0.3838 1.9969
H 0.0154 -3.2385 -0.9086
H 1.4733 -2.3865 -1.4661
H 0.7188 -0.9746 -4.0849
C -0.5939 -0.9185 3.9044
H 1.4208 1.3091 -5.1264
C 0.5019 -0.7079 1.3878
H -2.4854 -1.3164 0.6889
H -0.2477 1.6038 6.2206
C 1.0202 1.7793 -4.2173
H 0.5469 -1.7939 1.2837
N 0.3880 2.2140 -0.8501
H 0.5169 3.1328 4.5332
H 0.5656 3.2011 -0.8074
H 1.5008 -0.4368 -0.4898
H 1.4725 -0.1724 -2.7029
C 0.5170 -0.3309 -3.2112
N -0.3563 -2.6424 5.3208
C 0.4147 2.0841 4.2935
H -0.0707 1.8127 -1.6601
H -1.7550 -2.5293 1.7794
C -2.2008 -1.5386 1.7155
S 0.0313 -1.3177 6.2811
H 0.4651 -3.2845 -2.6104
C -0.2102 -0.1997 5.0242
O -0.5597 -0.2952 -0.7359
P -1.0545 -0.2221 2.2787
N -0.6517 -2.2731 4.1254
H -0.8551 0.3396 -5.4452
N -0.0195 0.9700 -3.5971
H 1.8375 1.9280 -3.5132
C 0.6191 -0.0451 0.0286
C 0.8524 1.4633 0.1625
H -1.9343 0.2416 -4.0384
O 1.4735 1.9103 1.1142
H 0.6960 1.7804 3.2948
H 0.6106 2.7521 -4.4856
C -1.1493 0.8308 -4.5061
P -0.6418 -1.2271 -2.0824

Structure: C=Cc1snnc1[P@](C)C[C@@H](O[P@](C)CN(C)C)C(N)=O

20
C7H8BrNOS2
C 1.4854 -2.4377 0.8469
C 0.5312 0.3198 1.9508
N 0.0346 -0.4951 0.9684
C 0.2932 -1.8611 0.7232
H 0.2563 2.4286 2.4360
H -2.2695 2.2952 -0.9498
H 2.3680 -1.8890 1.1341
H 0.1102 1.7398 -2.0442
C 0.0499 1.5940 1.7900
S -1.6273 -0.3517 -1.2325
O -0.1479 1.2576 -2.8366
Br 1.5746 -0.2846 3.3693
C -0.7960 0.2819 0.1520
H -0.6914 -0.5990 -3.3878
H 0.5756 -0.5558 -2.1361
C -0.7866 1.5722 0.6449
C -0.3393 -0.0835 -2.4972
H -0.5784 -2.4078 0.3966
H 1.5747 -3.4973 0.6665
S -1.6173 2.9733 0.0056

Structure: C=Cn1c(Br)cc(S)c1SCO